# Conformers of Fc1ccc(/C(=C\C2CCC2)C2CC2)cc1, computed (isolated molecules, atoms numbered as in the SMILES, hydrogens last, ±0.1 kcal/mol)

conformer: shape | energy above the lowest (kcal/mol)
- 1: C4-C5-C6-C7 49°; C6-C7-C8-C9 139°; C5-C6-C12-C13 -164° | 0.00
- 2: C4-C5-C6-C7 56°; C6-C7-C8-C9 140°; C5-C6-C12-C13 82° | 0.74
- 3: C4-C5-C6-C7 133°; C6-C7-C8-C9 113°; C5-C6-C12-C13 -76° | 0.76
- 4: C4-C5-C6-C7 49°; C6-C7-C8-C9 149°; C5-C6-C12-C13 147° | 1.91
- 5: C4-C5-C6-C7 95°; C6-C7-C8-C9 -132°; C5-C6-C12-C13 86° | 2.36